# Bond lengths and angles, calculated (gas phase, atoms numbered as in the SMILES, hydrogens last)

## CC(=O)/C=C/C=N\[C@H]1CO1

bond,length (Å)
C1-C2,1.506
C2=O3,1.216
C2-C4,1.482
C4=C5,1.342
C5-C6,1.465
C6=N7,1.276
N7-C8,1.414
C8-C9,1.457
C9-O10,1.438
O10-C8,1.433

angle,value (degrees)
C1-C2-O3,121.7
C1-C2-C4,119.0
O3-C2-C4,119.3
C2-C4-C5,124.3
C4-C5-C6,119.7
C5-C6-N7,129.5
C6-N7-C8,123.0
N7-C8-C9,120.7
N7-C8-O10,122.4
C9-C8-O10,59.7
C8-C9-O10,59.3
C9-O10-C8,61.0

## CC(=O)/C=C/C=N/CC(=O)O

bond,length (Å)
C1-C2,1.506
C2=O3,1.215
C2-C4,1.483
C4=C5,1.341
C5-C6,1.454
C6=N7,1.275
N7-C8,1.448
C8-C9,1.522
C9=O10,1.197
C9-O11,1.338

angle,value (degrees)
C1-C2-O3,121.9
C1-C2-C4,119.1
O3-C2-C4,119.1
C2-C4-C5,124.5
C4-C5-C6,121.8
C5-C6-N7,120.9
C6-N7-C8,117.8
N7-C8-C9,111.0
C8-C9-O10,122.4
C8-C9-O11,114.8
O10-C9-O11,122.8

## CC(=O)/C=C/C=N\CC(=O)O

bond,length (Å)
C1-C2,1.506
C2=O3,1.215
C2-C4,1.485
C4=C5,1.342
C5-C6,1.460
C6=N7,1.276
N7-C8,1.453
C8-C9,1.523
C9=O10,1.199
C9-O11,1.334

angle,value (degrees)
C1-C2-O3,122.0
C1-C2-C4,119.2
O3-C2-C4,118.9
C2-C4-C5,124.7
C4-C5-C6,120.8
C5-C6-N7,127.1
C6-N7-C8,120.0
N7-C8-C9,110.6
C8-C9-O10,121.9
C8-C9-O11,114.9
O10-C9-O11,123.2

## CC(=O)/C=C\C=N/CC(=O)O

bond,length (Å)
C1-C2,1.505
C2=O3,1.214
C2-C4,1.493
C4=C5,1.345
C5-C6,1.465
C6=N7,1.279
N7-C8,1.453
C8-C9,1.524
C9=O10,1.199
C9-O11,1.334

angle,value (degrees)
C1-C2-O3,122.0
C1-C2-C4,115.2
O3-C2-C4,122.8
C2-C4-C5,126.7
C4-C5-C6,125.9
C5-C6-N7,125.1
C6-N7-C8,121.0
N7-C8-C9,110.3
C8-C9-O10,122.0
C8-C9-O11,114.7
O10-C9-O11,123.2

## CC(=O)/C=C/C=N/CCO

bond,length (Å)
C1-C2,1.507
C2=O3,1.216
C2-C4,1.481
C4=C5,1.341
C5-C6,1.456
C6=N7,1.273
N7-C8,1.451
C8-C9,1.518
C9-O10,1.411

angle,value (degrees)
C1-C2-O3,121.7
C1-C2-C4,119.0
O3-C2-C4,119.3
C2-C4-C5,124.5
C4-C5-C6,122.1
C5-C6-N7,120.9
C6-N7-C8,117.7
N7-C8-C9,108.5
C8-C9-O10,111.1